**Electron affinities of radicals, computed (gas phase, 298.15 K, ±0.4 kcal/mol)**

radical: anion | electron affinity (kcal/mol)
- [CH2]C(=O)OC(Cl)Cl: [CH2-]C(=O)OC(Cl)Cl | 60.7